# Computed bond strengths (gas phase, 298.15 K, machine-learned potential, ±0.5 kcal/mol)

## c1cc2cnncc2s1

bond: radicals formed; bond dissociation enthalpy (kcal/mol)
- C-H: [c]1nncc2sccc12 + hydrogen atom, [H]; 107.6
- C-H: [c]1nncc2ccsc12 + hydrogen atom, [H]; 108.1
- C-H: [c]1csc2cnncc12 + hydrogen atom, [H]; 116.6
- C-H: [c]1cc2cnncc2s1 + hydrogen atom, [H]; 117.4

## OCCCOC=CCl

- C-O: [CH2]CCO + [O]C=CCl; 62.3
- C-C: [CH2]O + [CH2]COC=CCl; 88.7
- C-C: [CH2]CO + [CH2]OC=CCl; 89.9
- C-H: O[CH]CCOC=CCl + hydrogen atom, [H]; 93.7
- C-Cl: [CH]=COCCCO + chlorine atom, [Cl]; 93.9
- C-O: hydroxyl radical, [OH] + [CH2]CCOC=CCl; 95.4
- C-H: OCC[CH]OC=CCl + hydrogen atom, [H]; 96.7
- C-O: [O]CCCO + [CH]=CCl; 99.9
- C-H: OC[CH]COC=CCl + hydrogen atom, [H]; 101.1
- O-H: [O]CCCOC=CCl + hydrogen atom, [H]; 105.7
- C-H: OCCCO[C]=CCl + hydrogen atom, [H]; 108.4
- C-H: OCCCOC=[C]Cl + hydrogen atom, [H]; 110.3

## ethylamine, CCN

- C-C: methyl radical, [CH3] + [CH2]N; 82.5
- C-N: ethyl radical, [CH2]C + amino radical, [NH2]; 85.1
- C-H: C[CH]N + hydrogen atom, [H]; 91.7
- N-H: CC[NH] + hydrogen atom, [H]; 99.5
- C-H: [CH2]CN + hydrogen atom, [H]; 101.7